Geometry, calculated (gas phase, Å, at the energy minimum)

29
C11H17N
H -2.2748 1.3061 -1.2036
H 2.7131 1.5746 2.1607
C 0.8361 2.2716 0.2604
H 2.8607 -0.1295 1.7223
H -3.1896 -0.8114 1.7418
H -1.6117 -1.5847 1.9365
C 2.5888 0.8577 1.3499
C 0.8309 -0.1931 -0.1572
C -1.6873 -0.0854 0.3620
C 1.5221 -1.7531 -1.8621
C 0.1933 -2.1204 -2.0009
C 1.8349 -0.7799 -0.9244
H 2.2883 -2.2183 -2.4650
H -1.3636 0.7127 1.0283
H 2.8650 -0.4824 -0.7894
H 0.5053 0.7404 1.7183
H 3.2929 1.1334 0.5642
C -2.3192 -1.1907 1.2063
H -0.1991 2.3426 -0.0706
H 1.0167 3.0556 0.9963
H -0.1012 -2.8810 -2.7130
H -2.6350 -2.0100 0.5623
C 1.1487 0.8942 0.8497
H -3.0397 -0.2801 -1.3050
H -3.5705 0.8825 -0.0782
H 1.4765 2.4594 -0.6025
N -0.7880 -1.5764 -1.2835
C -0.4876 -0.6289 -0.3865
C -2.7059 0.4944 -0.6169

Structure: CC(C)c1cccnc1C(C)C